**Heats of reaction, calculated (isolated molecules, 298.15 K, ±0.03 eV)**

| reaction | type | ΔH (eV) | ΔG (eV) |
| --- | --- | --- | --- |
| CC(=O)CO + CC(=O)OC(N)C(=O)O → CC(=O)COC(=O)C(N)OC(C)=O + water, O | reverse of the hydrolysis of the C(=O)-O bond | -0.037 | 0.021 |
| CN=C(C)COC(=O)C(N)OC(C)=O + water, O → CC(=O)COC(=O)C(N)OC(C)=O + methylamine, CN | reverse of the imine formation with methylamine | 0.002 | -0.069 |
| CC(=O)COC(=O)C(N)OC(=O)CCl + hydrogen chloride, Cl → CC(=O)COC(=O)C(N)OC(C)=O + chlorine, ClCl | reverse of the chlorination of a saturated carbon | 0.961 | 0.906 |
| CC(=O)OC(N)C(=O)OCC(C)O → CC(=O)COC(=O)C(N)OC(C)=O + hydrogen, [H][H] | reverse of the hydrogenation of the C=O bond | 0.734 | 0.350 |
| CC(=O)OC(N)C(=O)OCC(C)(O)O → CC(=O)COC(=O)C(N)OC(C)=O + water, O | reverse of the hydration of the carbonyl group | 0.270 | -0.245 |
| CC(=O)COC(=O)C(N)O + acetic acid, CC(=O)O → CC(=O)COC(=O)C(N)OC(C)=O + water, O | reverse of the hydrolysis of the C(=O)-O bond | -0.058 | 0.032 |
| CC(=O)OC(N)C(=O)OCC(C)(O)C#N → CC(=O)COC(=O)C(N)OC(C)=O + hydrogen cyanide, C#N | reverse of the addition of hydrogen cyanide to the carbonyl group | 0.641 | 0.115 |
| COC(C)(O)COC(=O)C(N)OC(C)=O → CC(=O)COC(=O)C(N)OC(C)=O + methanol, CO | reverse of the addition of methanol to the carbonyl group | 0.477 | -0.122 |
| N#Cc1ccc(Cl)c(C(F)(F)F)n1 + hydrogen chloride, Cl → N#Cc1cccc(C(F)(F)F)n1 + chlorine, ClCl | reverse of the chlorination of the aromatic ring | 1.042 | 1.015 |
| N#Cc1nc(C(F)(F)F)ccc1[N+](=O)[O-] + water, O → N#Cc1cccc(C(F)(F)F)n1 + nitric acid, O[N+](=O)[O-] | reverse of the nitration of the aromatic ring with nitric acid | 0.855 | 0.795 |
| N#Cc1nc(C(F)(F)F)ccc1Cl + hydrogen chloride, Cl → N#Cc1cccc(C(F)(F)F)n1 + chlorine, ClCl | reverse of the chlorination of the aromatic ring | 1.128 | 1.106 |
| N#Cc1ccc([N+](=O)[O-])c(C(F)(F)F)n1 + water, O → N#Cc1cccc(C(F)(F)F)n1 + nitric acid, O[N+](=O)[O-] | reverse of the nitration of the aromatic ring with nitric acid | 0.763 | 0.701 |
| NC(=O)c1cccc(C(F)(F)F)n1 → N#Cc1cccc(C(F)(F)F)n1 + water, O | reverse of the addition of water to the C≡N bond | 1.100 | 0.605 |
| Sc1cc(SCCl)on1 + hydrogen chloride, Cl → CSc1cc(S)no1 + chlorine, ClCl | reverse of the chlorination of a saturated carbon | 1.105 | 1.072 |
| CS(=O)c1cc(S)no1 + water, O → CSc1cc(S)no1 + hydrogen peroxide, OO | reverse of the oxidation of the sulfur atom with hydrogen peroxide | 1.995 | 1.934 |
| CSc1onc(S)c1Cl + hydrogen chloride, Cl → CSc1cc(S)no1 + chlorine, ClCl | reverse of the chlorination of the aromatic ring | 1.083 | 1.064 |
| CSc1onc(S)c1[N+](=O)[O-] + water, O → CSc1cc(S)no1 + nitric acid, O[N+](=O)[O-] | reverse of the nitration of the aromatic ring with nitric acid | 1.167 | 1.077 |